Tautomeric equilibria (computed, isolated molecules, 298.15 K, ±3 kJ/mol):

tautomer A	tautomer B	ΔH (A to B) (kJ/mol)	ΔG (A to B) (kJ/mol)	B at equilibrium (%)
COc1ccc(C(CC=O)CC=C(C)O)cc1	COc1ccc(C(CC=O)CCC(C)=O)cc1	-35.1	-37.4	>99
COc1ccc(C(C=CO)CC=C(C)O)cc1	COc1ccc(C(CC=O)CCC(C)=O)cc1	-79.2	-80.2	>99
C=C(O)CCC(C=CO)c1ccc(OC)cc1	COc1ccc(C(CC=O)CCC(C)=O)cc1	-93.7	-94.5	>99
COc1ccc(C(C=CO)CCC(C)=O)cc1	COc1ccc(C(CC=O)CCC(C)=O)cc1	-36.7	-36.0	>99
COc1ccc(C(C=CO)Cc2cccs2)cc1	COc1ccc(C(CC=O)Cc2cccs2)cc1	-30.8	-31.2	>99
COc1ccc(C(C=CO)CO)cc1	COc1ccc(C(CO)CC=O)cc1	-26.8	-29.1	>99
COc1ccc(CC(C)C=CO)cc1	COc1ccc(CC(C)CC=O)cc1	-29.9	-32.0	>99
CP(C)CC(C=CO)B(O)O	CP(C)CC(CC=O)B(O)O	-52.2	-48.9	>99
CS(=O)(=O)C(C=CO)CB(O)O	CS(=O)(=O)C(CC=O)CB(O)O	-31.3	-29.6	>99
CS(=O)(=O)C(C=CO)COc1ccccc1	CS(=O)(=O)C(CC=O)COc1ccccc1	-30.5	-32.4	>99
CS(=O)(=O)C(C=CO)CN	CS(=O)(=O)C(CN)CC=O	-22.6	-25.2	>99
CS(=O)(=O)CC(C=CO)c1ccccc1	CS(=O)(=O)CC(CC=O)c1ccccc1	-37.4	-35.2	>99
CS(=O)(=O)CC(C=CO)CN	CS(=O)(=O)CC(CN)CC=O	-38.1	-37.3	>99
CS(=O)(=O)CC(O)C=CO	CS(=O)(=O)CC(O)CC=O	-29.3	-31.2	>99
CS(=O)(=O)CCC=CO	CS(=O)(=O)CCCC=O	-23.2	-27.3	>99